**Proton affinities, calculated (gas phase, 298.15 K, ±0.6 kcal/mol)**

**O=C(CC1CC1)c1cccc(CO)c1**

| ion formed | atom | proton affinity (kcal/mol) |
| --- | --- | --- |
| OCc1cccc(C(=[OH+])CC2CC2)c1 | O | 215.9 |
| O=C(CC1CC1)c1cccc(C[OH2+])c1 | O | 190.6 |

**C=CCC(=O)c1cccc(C(C)=O)c1**

| ion formed | atom | proton affinity (kcal/mol) |
| --- | --- | --- |
| C=CCC(=[OH+])c1cccc(C(C)=O)c1 | O | 208.9 |
| C=CCC(=O)c1cccc(C(C)=[OH+])c1 | O | 203.9 |